Binding of pairs of molecules, computed (isolated molecules, best geometry found, against the relaxed molecules far apart, machine-learned potential, ±0.1 kcal/mol):

pair: binding energy (kcal/mol) | closest contact
- C/C(CO)=N/O with ethane (CC): 2.4 | H···H 2.69 Å
- 2-pyridone (O=c1cccc[nH]1) with hydrogen ([H][H]): 1.2 | H···H 2.39 Å
- C[C@@H]1CCN=N1 with phenol (Oc1ccccc1): 9.5 | N···H 1.91 Å
- formate (O=C[O-]) with acetylene (C#C): 11.7 | O···H 1.80 Å
- N#C[C@@H]1C=N1 with dimethyl ether (COC): 5.6 | H···O 2.12 Å
- Brc1ccco1 with phenol (Oc1ccccc1): 5.1 | O···H 2.02 Å
- C[C@@H](Cl)C(F)F with 2-pyridone (O=c1cccc[nH]1): 7.9 | H···O 2.27 Å
- N#CC/C=N/N with methane (C): 1.9 | H···H 2.61 Å

21
C/C(CO)=N/O and CC, binding energy 2.4 kcal/mol
C -1.291 1.016 -1.615
C -0.081 0.154 -1.477
C 1.294 0.777 -1.477
O 1.985 0.570 -0.261
N -0.275 -1.104 -1.354
O 0.961 -1.790 -1.237
H -1.331 1.728 -0.791
H -1.243 1.587 -2.542
H -2.193 0.411 -1.612
H 1.202 1.854 -1.598
H 1.858 0.383 -2.327
H 2.061 -0.383 -0.154
H 0.677 -2.704 -1.177
C -0.793 0.346 2.023
C -0.115 -0.968 2.385
H -1.140 0.870 2.913
H -0.102 1.000 1.494
H -1.655 0.174 1.379
H 0.215 -1.493 1.489
H -0.792 -1.628 2.926
H 0.758 -0.799 3.013

14
O=c1cccc[nH]1 and [H][H], binding energy 1.2 kcal/mol
O -1.985 -0.856 0.474
C -0.819 -0.490 0.446
C 0.065 -0.359 1.586
C 1.352 0.054 1.442
C 1.886 0.378 0.161
C 1.071 0.266 -0.915
N -0.218 -0.150 -0.765
H -0.356 -0.606 2.548
H 1.985 0.139 2.315
H 2.905 0.706 0.040
H 1.382 0.492 -1.923
H -0.823 -0.223 -1.568
H -3.186 0.151 -1.594
H -3.260 0.499 -2.248